Geometry (calculated, gas phase, Å, at the energy minimum)

CN(C)C#Cc1ccc[nH]1, C8H10N2:

Rotational constants (GHz): 4.519, 0.518, 0.512

20
CN(C)C#Cc1ccc[nH]1
H 2.56 -1.31 1.49
N 0.49 -1.54 1.68
C -0.55 2.24 -1.44
C 1.81 -1.35 2.28
H -0.38 -0.60 -2.87
C -0.05 0.04 -0.26
H -0.51 2.91 -0.61
N -0.48 0.37 -2.64
H -0.34 -2.55 3.30
H -1.51 -1.90 2.14
C -0.57 -1.70 2.66
H -1.02 3.53 -3.21
C 0.21 -0.70 0.66
C -0.77 1.38 -3.51
H -0.69 -0.81 3.28
H 2.03 -2.20 2.92
C -0.82 2.56 -2.80
H 1.86 -0.44 2.87
H -0.91 1.19 -4.56
C -0.35 0.87 -1.36

COC(=O)[C@H](C)[Si](C)(C)n1nc([C@@](NN)(NO)OC)c(F)c1Cl, C11H21ClFN5O4Si:

Rotational constants (GHz): 0.283, 0.203, 0.148

44
COC(=O)[C@H](C)[Si](C)(C)n1nc([C@@](NN)(NO)OC)c(F)c1Cl
N -1.28 2.11 -3.00
H 3.58 0.91 2.31
N -0.13 -0.15 -0.47
C 0.38 -0.27 -2.64
N -1.86 2.05 -0.68
H -0.39 -3.54 0.76
H -2.53 -1.12 -0.97
C -1.62 1.26 -1.87
H -0.30 3.19 -1.21
H -4.15 -0.81 -1.63
H 3.27 0.49 0.63
Cl 2.44 -2.10 -2.61
H 1.99 -0.96 3.03
H -0.99 2.06 3.20
H 3.65 -2.49 0.10
H -1.99 3.85 -3.17
F 0.36 -0.08 -3.96
C -3.27 -0.35 -1.20
H 0.07 -3.22 2.44
H -2.70 2.59 -0.89
H 3.12 -3.41 1.51
O -2.79 0.55 -2.19
C -0.12 -2.76 1.47
H -1.23 1.53 -3.83
N -0.83 2.98 -0.37
C 2.80 -2.99 0.55
C -0.45 0.32 -1.67
Si 1.38 -1.85 0.88
C 0.90 0.61 2.16
H -0.20 2.54 0.29
H -1.63 1.29 1.72
H 2.50 -3.82 -0.09
H 4.07 -0.67 1.70
C -1.30 1.12 2.75
N 0.90 -1.03 -0.65
O 1.06 1.74 1.76
O -0.21 0.18 2.75
O -2.39 2.98 -3.25
H -2.09 0.65 3.33
C 1.93 -0.48 2.05
H -3.52 0.18 -0.28
C 3.29 0.09 1.65
H -0.96 -2.08 1.58
C 1.22 -1.12 -1.97

CC(=O)Cc1cc(C2CCC2)no1, C10H13NO2:

Rotational constants (GHz): 1.813, 0.376, 0.352

26
CC(=O)Cc1cc(C2CCC2)no1
H 2.34 -2.44 1.57
C -3.05 0.02 -0.98
H -1.43 2.46 -2.03
H -3.63 -0.76 -1.46
O 2.84 0.22 3.11
C -1.61 0.26 -1.51
H -3.76 1.58 -2.34
N 0.42 -1.06 -1.49
H -3.04 -0.14 0.09
H 4.53 -1.08 0.93
C 1.83 -1.50 1.81
H -1.53 2.08 -0.30
C 2.87 -0.41 2.08
C 0.95 -1.13 0.67
C -0.48 -0.39 -0.81
H 4.52 0.67 1.28
H -1.55 0.04 -2.57
H 1.24 -1.64 2.72
C -1.85 1.78 -1.29
C 3.91 -0.19 1.02
H -0.73 0.07 1.38
C -0.18 -0.40 0.58
O 1.33 -1.54 -0.55
H 3.43 -0.04 0.05
H -4.01 2.05 -0.64
C -3.37 1.49 -1.33

CC(C)/C=C(/C1CC1)[S@](C)=O, C9H16OS:

Rotational constants (GHz): 1.092, 0.715, 0.552

27
CC(C)/C=C(/C1CC1)[S@](C)=O
C 0.24 1.94 0.01
H 1.80 -2.41 0.30
H -0.14 4.02 0.47
C -2.10 -1.96 -0.46
H -1.42 0.66 -0.64
H -1.06 2.89 1.47
H 1.07 1.85 0.71
C -0.97 -1.77 0.50
H 2.49 -0.86 -0.28
H -0.00 2.32 -2.11
C 2.28 -1.48 0.59
H -2.35 -1.15 -1.13
C -0.80 -2.67 -0.70
H -0.18 -2.29 -1.50
H 1.35 3.18 -1.38
O 0.84 -1.52 2.79
H -1.05 -2.29 1.45
H 1.48 1.45 -1.71
C 0.80 2.24 -1.38
H -2.94 -2.55 -0.13
H -0.75 -3.73 -0.54
S 1.20 -0.58 1.70
H 3.20 -1.68 1.14
C -0.53 0.65 -0.02
H -1.53 3.17 -0.21
C -0.68 3.07 0.47
C -0.22 -0.50 0.59

CC(C)/C=C(\C1CC1)[S@](C)=O, C9H16OS:

Rotational constants (GHz): 1.140, 0.706, 0.525

27
CC(C)/C=C(\C1CC1)[S@](C)=O
C 0.80 0.62 1.20
O 1.15 1.33 -2.71
H -2.94 0.20 -0.31
H 1.57 3.84 -1.31
C -2.72 -0.82 -0.61
H 2.50 1.12 2.55
H -0.34 -0.25 -1.97
H 1.26 -1.52 1.50
H -3.44 -1.49 -0.14
C 1.02 3.08 -0.75
H 0.19 1.36 1.70
H -1.19 -1.13 0.86
C 0.56 0.50 -0.26
C -1.30 -1.22 -0.22
H -1.09 -2.77 -1.71
H -0.04 3.14 -0.97
H -0.01 -2.97 -0.33
C 2.20 0.47 1.74
H -2.85 -0.89 -1.69
C -1.01 -2.66 -0.63
H 1.22 3.19 0.31
C 1.17 -0.58 2.02
S 1.62 1.48 -1.32
H -1.73 -3.34 -0.17
H 2.98 0.23 1.04
C -0.32 -0.29 -0.88
H 0.76 -0.65 3.02